Calculated conformers of NS(=O)(=O)c1[nH]ncc1C[C@H]1Cc2nnncc2[C@@H]1Cl (isolated molecules, atoms numbered as in the SMILES, hydrogens last, from a machine-learned potential, ±0.1 kcal/mol):

conformer	shape	relative energy (kcal/mol)
1	H21-N1-S2-O3 -35°; N1-S2-C5-N6 62°; C8-C9-C10-C11 -88°; C9-C10-C11-C12 -68°; hydrogen bond N1-H···N14 2.12 Å	0.00
2	H21-N1-S2-O3 -20°; N1-S2-C5-N6 -123°; C8-C9-C10-C11 -72°; C9-C10-C11-C12 -178°	1.28
3	H21-N1-S2-O3 -180°; N1-S2-C5-N6 -106°; C8-C9-C10-C11 -72°; C9-C10-C11-C12 179°	1.77
4	H21-N1-S2-O3 139°; N1-S2-C5-N6 141°; C8-C9-C10-C11 90°; C9-C10-C11-C12 -54°	2.35
5	H21-N1-S2-O3 -23°; N1-S2-C5-N6 -111°; C8-C9-C10-C11 -71°; C9-C10-C11-C12 179°	2.61